Isomers of C15H22 (calculated, isolated molecules, 298.15 K, ±0.011 eV)

{"isomer": "CCC/C=C/c1cccc(C(C)(C)C)c1", "enthalpy_above_the_lowest_of_these_ev": 0.000}
{"isomer": "CCC/C=C\\c1cccc(C(C)(C)C)c1", "enthalpy_above_the_lowest_of_these_ev": 0.054}